Calculated positions (Å), a relaxed molecule. Atoms in no particular order

Positions:
C1 1.310 -0.566 -0.825
C2 -1.776 1.135 0.854
H3 2.349 0.214 0.948
H4 1.538 -0.888 -1.835
H5 -1.172 0.575 -1.131
H6 0.035 1.559 0.469
O7 -2.773 1.298 1.502
H8 -1.498 -1.797 0.793
C9 2.340 0.215 -0.135
O10 1.198 0.865 -0.716
C11 -0.926 -1.105 0.186
H12 0.756 -2.332 0.316
C13 -1.666 0.119 -0.276
H14 -2.682 -0.152 -0.555
O15 -0.658 1.831 1.098
C16 0.352 -1.400 -0.060
H17 3.275 0.431 -0.631

SMILES: O=C(O)C/C=C\[C@@H]1CO1